Conformers, calculated (isolated molecules, atoms numbered as in the SMILES, hydrogens last, from a machine-learned potential, ±0.1 kcal/mol)

**C#C[C@@H]1CCCC[C@H]1SC**

conformer	shape	ΔE (kcal/mol)
1	C7-C8-S9-C10 -144°; C2 on C3 equatorial; S9 on C8 equatorial	0.00
2	C7-C8-S9-C10 74°; C2 on C3 equatorial; S9 on C8 equatorial	0.44
3	C7-C8-S9-C10 -165°	4.49
4	C7-C8-S9-C10 -74°	5.20
5	C7-C8-S9-C10 69°	6.12

**C#C[C@@H]1CCCC[C@H]1c1ccccc1**

conformer	shape	ΔE (kcal/mol)
1	C7-C8-C9-C10 64°; C2 on C3 equatorial; C9 on C8 equatorial	0.00
2	C7-C8-C9-C10 54°	5.73
3	C7-C8-C9-C10 61°	6.62

**C=C[C@@H]1CCCC[C@@H]1C(=O)OC**

conformer	shape	ΔE (kcal/mol)
1	C1-C2-C3-C4 -121°; C7-C8-C9-O10 -99°; C8-C9-O11-C12 -177°; C2 on C3 equatorial; C9 on C8 axial	0.00
2	C1-C2-C3-C4 7°; C7-C8-C9-O10 -51°; C8-C9-O11-C12 176°; C2 on C3 equatorial; C9 on C8 axial	0.36
3	C1-C2-C3-C4 127°; C7-C8-C9-O10 0°; C8-C9-O11-C12 179°; C2 on C3 axial; C9 on C8 equatorial	0.89
4	C1-C2-C3-C4 4°; C7-C8-C9-O10 110°; C8-C9-O11-C12 -178°; C2 on C3 equatorial; C9 on C8 axial	1.74
5	C1-C2-C3-C4 -122°; C7-C8-C9-O10 94°; C8-C9-O11-C12 179°; C2 on C3 equatorial; C9 on C8 axial	1.77

**C=C[C@@H]1CCCC[C@H]1C(C)=O**

conformer	shape	ΔE (kcal/mol)
1	C1-C2-C3-C4 -127°; C7-C8-C9-C10 -120°; C2 on C3 equatorial; C9 on C8 equatorial	0.00
2	C1-C2-C3-C4 -112°; C7-C8-C9-C10 76°; C2 on C3 equatorial; C9 on C8 equatorial	0.71
3	C1-C2-C3-C4 109°; C7-C8-C9-C10 -93°; C2 on C3 equatorial; C9 on C8 equatorial	1.15
4	C1-C2-C3-C4 133°; C7-C8-C9-C10 -48°; C2 on C3 axial; C9 on C8 axial	2.52

**C=C[C@@H]1CCCC[C@H]1C(C)C**

conformer	shape	ΔE (kcal/mol)
1	C1-C2-C3-C4 -113°; C7-C8-C9-C10 -63°; C2 on C3 equatorial; C9 on C8 equatorial	0.00
2	C1-C2-C3-C4 16°; C7-C8-C9-C10 65°; C2 on C3 equatorial; C9 on C8 equatorial	1.37
3	C1-C2-C3-C4 94°; C7-C8-C9-C10 -63°; C2 on C3 equatorial; C9 on C8 equatorial	2.21
4	C1-C2-C3-C4 -117°; C7-C8-C9-C10 -24°; C2 on C3 equatorial; C9 on C8 equatorial	2.88
5	C1-C2-C3-C4 -120°; C7-C8-C9-C10 -53°; C2 on C3 axial; C9 on C8 axial	3.25

**C=C[C@@H]1CCCC[C@@H]1C(N)=O**

conformer	shape	ΔE (kcal/mol)
1	C1-C2-C3-C4 -122°; C7-C8-C9-N10 116°; C8-C9-N10-H25 14°; C2 on C3 equatorial; C9 on C8 axial	0.00
2	C1-C2-C3-C4 -8°; C7-C8-C9-N10 -4°; C8-C9-N10-H25 -180°; C2 on C3 axial; C9 on C8 equatorial	1.04
3	C1-C2-C3-C4 -15°; C7-C8-C9-N10 164°; C8-C9-N10-H25 -176°; C2 on C3 axial; C9 on C8 equatorial	1.29
4	C1-C2-C3-C4 134°; C7-C8-C9-N10 8°; C8-C9-N10-H25 -2°; C2 on C3 axial; C9 on C8 equatorial	2.31